Calculated positions (Å) and forces (kcal/mol/Å, ±0.2), distorted molecules. Atoms in the order of the SMILES, hydrogens last

C[Si](C)(C)C[C@@H](N=O)c1cccs1

Energy above the relaxed shape: 12.9 kcal/mol

{"atoms": ["C", "Si", "C", "C", "C", "C", "N", "O", "C", "C", "C", "C", "S", "H", "H", "H", "H", "H", "H", "H", "H", "H", "H", "H", "H", "H", "H", "H"],
 "positions": [[-1.621, 1.571, -0.838], [-0.007, 0.878, -1.324], [0.378, 1.281, -3.085], [1.358, 1.508, -0.193], [-0.134, -1.046, -1.224], [-0.771, -1.555, 0.06], [-0.905, -3.08, -0.084], [-2.038, -3.475, -0.239], [0.002, -1.283, 1.333], [-0.486, -0.628, 2.447], [0.579, -0.463, 3.406], [1.712, -0.979, 3.061], [1.647, -1.689, 1.526], [-1.634, 2.677, -0.99], [-2.467, 1.198, -1.43], [-1.878, 1.408, 0.247], [1.318, 0.782, -3.423], [-0.373, 0.931, -3.723], [0.527, 2.336, -3.193], [2.328, 1.084, -0.403], [1.137, 1.35, 0.856], [1.459, 2.578, -0.33], [0.829, -1.496, -1.288], [-0.676, -1.348, -2.028], [-1.794, -1.201, 0.189], [-1.473, -0.259, 2.564], [0.378, 0.026, 4.397], [2.655, -1.049, 3.589]],
 "forces": [[-31.0, 26.5, 22.3], [23.7, -29.1, 10.1], [43.8, -11.8, 13.6], [-10.9, 3.8, -4.9], [22.5, 40.3, 61.3], [-9.8, -14.0, 12.5], [0.4, -0.7, -1.7], [11.5, 12.6, 2.7], [-26.0, 7.6, -8.5], [43.6, -11.8, -8.7], [-104.9, 52.7, 62.6], [86.6, -33.9, -17.0], [5.8, -11.4, -19.6], [2.2, -15.4, 3.3], [5.6, -2.3, 2.1], [7.6, 1.8, -23.3], [-12.8, 8.0, 8.5], [-29.8, -7.1, -24.3], [-0.9, 15.5, -6.0], [5.7, -7.1, -3.0], [-1.8, -3.4, 4.6], [-0.1, 8.4, -1.4], [22.7, -6.0, -5.6], [-40.2, -23.6, -55.5], [-0.7, 4.3, -0.1], [-15.1, 4.3, 0.5], [8.7, -12.0, -26.3], [-6.4, 3.8, 2.1]]}

C=C(C)[C@H]1C=C[C@H](C=O)C=C1

Energy above the relaxed shape: 6.9 kcal/mol

{"atoms": ["C", "C", "C", "C", "C", "C", "C", "C", "O", "C", "C", "H", "H", "H", "H", "H", "H", "H", "H", "H", "H", "H", "H"],
 "positions": [[2.264, -2.112, 0.835], [1.336, -1.157, 0.916], [0.951, -0.511, 2.214], [0.607, -0.67, -0.323], [-0.866, -0.95, -0.22], [-1.818, -0.029, -0.368], [-1.486, 1.337, -0.783], [-2.079, 1.663, -2.115], [-2.962, 2.441, -2.374], [-0.072, 1.715, -0.707], [0.877, 0.79, -0.56], [2.523, -2.563, -0.114], [2.786, -2.463, 1.714], [-0.108, -0.669, 2.423], [1.535, -0.914, 3.038], [1.106, 0.567, 2.169], [1.011, -1.238, -1.169], [-1.144, -1.97, 0.018], [-2.859, -0.311, -0.266], [-2.083, 2.076, -0.049], [-1.591, 1.063, -2.905], [0.208, 2.75, -0.863], [1.919, 1.088, -0.578]],
 "forces": [[0.5, -0.4, -0.6], [-0.5, 0.7, 0.8], [-0.1, -0.7, -0.3], [0.0, -0.4, -3.4], [-1.4, -6.0, 2.7], [8.0, -22.8, -7.4], [-63.9, 75.6, 66.0], [5.2, -10.1, -24.6], [2.8, -0.8, 8.2], [21.9, -10.4, -10.3], [6.0, 1.8, 1.5], [-0.1, 0.1, 0.2], [-0.1, 0.1, 0.1], [0.2, 0.0, 0.1], [-0.1, 0.0, 0.0], [0.2, 0.4, 0.1], [0.1, -0.1, 0.4], [0.7, -0.1, 2.4], [0.6, 3.1, -0.6], [25.2, -31.1, -30.6], [-2.5, 1.3, -6.9], [-3.2, -0.1, 0.2], [0.5, -0.2, 2.3]]}

N#Cc1ccc(/C=C/C=C\C=C/[C@@H]2CO2)cc1

Energy above the relaxed shape: 48.2 kcal/mol

{"atoms": ["N", "C", "C", "C", "C", "C", "C", "C", "C", "C", "C", "C", "C", "C", "O", "C", "C", "H", "H", "H", "H", "H", "H", "H", "H", "H", "H", "H", "H", "H"],
 "positions": [[-0.286, -6.187, 2.035], [-0.063, -5.133, 1.823], [0.403, -3.824, 1.436], [1.646, -3.363, 1.935], [2.043, -2.112, 1.701], [1.139, -1.178, 1.039], [1.543, 0.225, 0.776], [0.716, 1.199, 0.445], [1.156, 2.612, 0.125], [0.384, 3.663, -0.152], [-1.04, 3.636, -0.454], [-1.772, 2.683, -1.206], [-1.174, 1.687, -1.979], [-1.995, 1.025, -2.983], [-1.667, 0.409, -1.764], [-0.154, -1.699, 0.683], [-0.516, -2.955, 0.871], [2.286, -3.997, 2.393], [2.962, -1.717, 1.98], [2.607, 0.363, 0.81], [-0.334, 1.043, 0.42], [2.322, 2.724, 0.273], [0.974, 4.569, -0.247], [-1.49, 4.399, 0.017], [-2.775, 2.914, -1.243], [-0.058, 1.593, -2.169], [-1.495, 0.57, -3.779], [-3.092, 1.319, -3.115], [-0.811, -1.013, 0.055], [-1.433, -3.314, 0.573]],
 "forces": [[-46.0, -181.8, 41.7], [59.0, 176.5, -51.0], [-2.1, -8.2, 42.2], [-56.4, -16.0, -36.4], [-52.6, 83.6, -45.6], [-8.9, -34.0, 15.2], [8.0, -46.9, 3.9], [1.2, 65.2, -16.9], [61.5, -59.6, 31.9], [18.2, -7.7, -22.8], [9.8, -95.7, -52.3], [79.4, 113.2, 81.5], [63.4, -24.5, -43.7], [-49.0, 12.4, 1.2], [-24.8, -48.1, 22.4], [25.7, 121.7, -45.3], [32.1, -45.1, 18.1], [38.0, -48.0, 32.8], [37.3, 6.8, 14.5], [9.1, 8.8, 1.0], [-17.3, -6.4, 0.6], [-56.9, 3.0, -8.0], [-14.3, 8.8, 0.1], [-53.6, 58.7, 28.9], [-49.7, -3.1, -7.7], [-32.8, 23.2, 10.2], [8.6, -9.9, -32.3], [39.7, -9.8, 3.8], [17.0, -21.7, 26.1], [-43.5, -15.5, -14.1]]}

O[C@@H](S)[C@@H](O)CC1CC1

Energy above the relaxed shape: 70.7 kcal/mol

{"atoms": ["O", "C", "S", "C", "O", "C", "C", "C", "C", "H", "H", "H", "H", "H", "H", "H", "H", "H", "H", "H", "H"],
 "positions": [[-0.277, -1.517, 1.223], [-0.535, -0.198, 1.568], [-0.759, 0.065, 3.364], [0.685, 0.424, 1.037], [1.941, -0.053, 1.685], [0.921, 0.049, -0.526], [-0.166, 0.827, -1.383], [-1.353, 0.025, -1.825], [-0.171, 0.362, -2.67], [-0.884, -2.164, 1.866], [-1.26, 0.245, 0.999], [0.486, -0.165, 3.686], [0.74, 1.481, 1.253], [1.82, -1.006, 1.632], [2.075, 0.601, -0.773], [1.138, -0.847, -0.827], [-0.189, 1.971, -1.153], [-2.278, 0.485, -1.716], [-1.474, -0.96, -1.323], [-0.535, 0.997, -3.474], [0.362, -0.498, -3.037]],
 "forces": [[-74.5, -101.8, 63.2], [58.4, -17.7, 39.4], [-29.1, 5.0, -16.1], [100.1, -13.5, -33.8], [-40.7, 1.7, 0.6], [17.0, 235.1, 47.1], [66.2, 34.8, 118.9], [7.1, -44.2, 60.5], [-52.2, -20.6, -135.0], [53.5, 59.4, -59.6], [-65.0, 19.6, -20.3], [21.1, -3.5, 0.8], [-6.9, 8.4, -13.5], [7.0, -2.9, 2.6], [-75.8, -26.8, 16.0], [5.8, -127.6, -23.7], [-5.7, -53.5, -11.0], [-31.6, 29.8, -24.1], [16.8, 12.7, -14.8], [15.9, 4.0, -1.6], [12.7, 1.6, 4.6]]}

Br/N=C/C=C\c1ccccc1

Energy above the relaxed shape: 9.9 kcal/mol

{"atoms": ["Br", "N", "C", "C", "C", "C", "C", "C", "C", "C", "C", "H", "H", "H", "H", "H", "H", "H", "H"],
 "positions": [[-0.093, 3.537, 3.322], [1.029, 2.014, 3.115], [0.852, 1.398, 2.016], [1.642, 0.266, 1.712], [1.471, -0.57, 0.695], [0.323, -0.582, -0.325], [-0.937, -0.381, 0.136], [-1.989, -0.397, -0.815], [-1.742, -0.606, -2.158], [-0.444, -0.872, -2.563], [0.585, -0.856, -1.617], [0.019, 1.689, 1.265], [2.499, 0.09, 2.372], [2.234, -1.353, 0.519], [-1.185, -0.196, 1.129], [-3.032, -0.244, -0.495], [-2.592, -0.63, -2.873], [-0.227, -1.141, -3.611], [1.6, -1.082, -1.936]],
 "forces": [[2.8, -6.2, -1.2], [4.3, 12.7, 12.5], [-63.0, 25.5, -34.9], [35.4, -16.6, 18.0], [-13.5, -25.9, -48.7], [58.4, 7.4, 81.5], [-57.7, 2.5, -56.3], [-10.6, 7.2, 25.3], [-17.0, -6.6, -13.7], [12.6, -6.9, -15.0], [7.3, -13.4, -60.7], [34.0, -6.9, 27.2], [-7.3, 3.3, -4.7], [-11.4, 12.1, 5.0], [-2.5, 2.6, 36.1], [15.6, -1.0, -1.2], [18.6, 1.0, 12.7], [-2.4, 7.2, 15.9], [-3.6, 2.0, 2.0]]}

c1ccc2c(C3CC3)cccc2c1

Energy above the relaxed shape: 66.2 kcal/mol

{"atoms": ["C", "C", "C", "C", "C", "C", "C", "C", "C", "C", "C", "C", "C", "H", "H", "H", "H", "H", "H", "H", "H", "H", "H", "H", "H"],
 "positions": [[1.607, 2.972, -0.114], [2.27, 1.788, 0.272], [1.623, 0.579, 0.222], [0.278, 0.493, -0.216], [-0.42, -0.754, -0.279], [0.282, -2.009, 0.109], [0.471, -2.337, 1.569], [-0.467, -3.154, 0.725], [-1.724, -0.768, -0.713], [-2.081, 0.435, -0.989], [-1.737, 1.621, -1.035], [-0.39, 1.685, -0.601], [0.304, 2.918, -0.539], [2.126, 3.918, -0.071], [3.296, 1.836, 0.61], [2.135, -0.321, 0.527], [1.111, -2.282, -0.531], [0.03, -1.654, 2.28], [1.405, -2.783, 1.875], [-1.525, -3.027, 0.901], [-0.167, -4.155, 0.455], [-2.249, -1.711, -0.775], [-3.416, 0.371, -1.423], [-2.238, 2.536, -1.323], [-0.215, 3.821, -0.835]],
 "forces": [[-0.9, 0.2, -0.2], [0.7, -0.6, 0.1], [0.4, 1.3, 0.1], [1.0, -0.9, 0.2], [24.0, -26.5, 11.1], [3.5, 0.5, 1.8], [0.6, -0.8, -0.4], [-0.9, 0.9, -0.3], [98.3, -103.9, 46.7], [-331.7, -59.4, -101.7], [112.4, 156.3, 16.1], [25.4, 32.0, 4.3], [5.2, -1.8, 1.9], [0.5, 0.4, 0.1], [-0.1, 0.0, 0.0], [0.0, -0.2, 0.1], [0.4, -0.1, -0.2], [0.0, 0.0, 0.1], [-0.4, 0.2, 0.0], [0.0, -0.3, 0.3], [0.0, -0.3, -0.1], [-7.4, 10.6, -3.8], [76.1, 3.2, 24.8], [-6.9, -11.0, -0.9], [-0.2, 0.1, -0.1]]}